**Bond dissociation enthalpies of C1CSC2CCOC2C1 (calculated, gas phase, 298.15 K, machine-learned potential, ±2 kJ/mol)**

bond	radicals formed	bond dissociation enthalpy (kJ/mol)
C-H	[CH]1CCSC2CCOC12 + hydrogen atom ([H])	419
C-H	[CH]1CSC2CCOC2C1 + hydrogen atom ([H])	412
C-H	[CH]1COC2CCCSC12 + hydrogen atom ([H])	411
C-H	[CH]1CC2SCCCC2O1 + hydrogen atom ([H])	396
C-H	[CH]1CCC2OCCC2S1 + hydrogen atom ([H])	390
C-H	C1CS[C]2CCOC2C1 + hydrogen atom ([H])	383
C-H	C1CSC2CCO[C]2C1 + hydrogen atom ([H])	378